Calculated heats of reaction (gas phase, 298.15 K, ±3 kJ/mol)

reaction: type, ΔH (kJ/mol), Gibbs energy of reaction (kJ/mol), log10 K
CSc1nsnc1NO + chlorine (ClCl) → ONc1nsnc1SCCl + hydrogen chloride (Cl): chlorination of a saturated carbon, -106.6, -102.9, 18.0
CSc1occ2c(S)ccc(C(N)=O)c12 + chlorine (ClCl) → CSc1occ2c(S)cc(Cl)c(C(N)=O)c12 + hydrogen chloride (Cl): chlorination of the aromatic ring, -116.3, -115.2, 20.2